# Calculated electron affinities of radicals (isolated molecules, 298.15 K, machine-learned potential, ±2 kJ/mol)

| radical | anion | electron affinity (kJ/mol) |
| --- | --- | --- |
| [CH2]C(=O)OCC#CCO | [CH2-]C(=O)OCC#CCO | 204.3 |
| CC(=O)OCC#CC[O] | CC(=O)OCC#CC[O-] | 217.8 |
| C=CCCCCC[S] | C=CCCCCC[S-] | 199.3 |
| [O]NCc1nnno1 | [O-]NCc1nnno1 | 121.0 |
| O[N]Cc1nnno1 | O[N-]Cc1nnno1 | 126.5 |
| [CH2]S(=O)(=O)CCCCS | [CH2-]S(=O)(=O)CCCCS | 232.0 |
| CS(=O)(=O)[CH]CCCS | CS(=O)(=O)[CH-]CCCS | 215.8 |
| CS(=O)(=O)CCCC[S] | CS(=O)(=O)CCCC[S-] | 253.4 |
| CSCC[CH]C(C)=O | CSCC[CH-]C(C)=O | 184.6 |
| [CH2]C(=O)CCCSC | [CH2-]C(=O)CCCSC | 197.2 |